# Calculated bonds broken and formed (isolated molecules, 298.15 K, bond dissociation enthalpies in kcal/mol, ±0.7 kcal/mol)

C=CC(OC(=O)COC(C)=O)c1ccc(C)cc1 + hydrogen chloride (Cl) → CC(=O)OCl + C=CC(OC(C)=O)c1ccc(C)cc1
Broken: O-C in C=CC(OC(=O)COC(C)=O)c1ccc(C)cc1 83.1, Cl-H in hydrogen chloride (Cl) 103.0
Formed: O-Cl in CC(=O)OCl 47.0, C-H in C=CC(OC(C)=O)c1ccc(C)cc1 98.6
ΔH = 186.1 - 145.6 = 40.5 kcal/mol